## Reaction enthalpies from bond strengths, computed (gas phase, 298.15 K, bond dissociation enthalpies in kcal/mol, from a machine-learned potential, ±0.5 kcal/mol)

COCC1CCOC1=O + hydrogen bromide, Br -> O=C1OCCC1Br + dimethyl ether, COC
Broken: C-C in COCC1CCOC1=O 82.3, Br-H in hydrogen bromide, Br 87.2
Formed: C-Br in O=C1OCCC1Br 62.7, C-H in dimethyl ether, COC 96.1
ΔH = 169.5 - 158.8 = 10.7 kcal/mol

CC(=O)NCC(C)Br + hydrogen sulfide, S -> methanethiol, CS + CC(=O)NCCBr
Broken: C-C in CC(=O)NCC(C)Br 91.8, S-H in hydrogen sulfide, S 90.9
Formed: C-S in methanethiol, CS 74.4, C-H in CC(=O)NCCBr 100.4
ΔH = 182.7 - 174.8 = 7.9 kcal/mol

CC(CC#N)C(F)(F)F + hydrogen fluoride, F -> CC(F)C(F)(F)F + acetonitrile, CC#N
Broken: C-C in CC(CC#N)C(F)(F)F 82.7, F-H in hydrogen fluoride, F 136.3
Formed: C-F in CC(F)C(F)(F)F 111.6, C-H in acetonitrile, CC#N 96.3
ΔH = 219.0 - 207.9 = 11.1 kcal/mol

CC(=O)OCC(=N)CN + chloromethane, CCl -> CCC(=N)CN + CC(=O)OCl
Broken: C-O in CC(=O)OCC(=N)CN 78.8, C-Cl in chloromethane, CCl 83.6
Formed: C-C in CCC(=N)CN 81.2, O-Cl in CC(=O)OCl 47.0
ΔH = 162.4 - 128.2 = 34.2 kcal/mol

C=Cc1ncco1 + water, O -> Oc1ncco1 + ethylene, C=C
Broken: C-C in C=Cc1ncco1 125.1, O-H in water, O 118.6
Formed: C-O in Oc1ncco1 121.8, C-H in ethylene, C=C 110.5
ΔH = 243.7 - 232.3 = 11.4 kcal/mol

CC(CS)CC=O + chlorine, ClCl -> O=CCl + CC(CS)CCl
Broken: C-C in CC(CS)CC=O 84.5, Cl-Cl in chlorine, ClCl 57.8
Formed: C-Cl in O=CCl 82.9, C-Cl in CC(CS)CCl 86.2
ΔH = 142.3 - 169.1 = -26.8 kcal/mol

NCCC=NCO + methane, C -> COCN=CCCN + hydrogen, [H][H]
Broken: O-H in NCCC=NCO 104.2, C-H in methane, C 104.7
Formed: O-C in COCN=CCCN 82.5, H-H in hydrogen, [H][H] 104.1
ΔH = 208.9 - 186.6 = 22.3 kcal/mol

CC(C)CCC(C)C + water, O -> CC(C)CO + isobutane, CC(C)C
Broken: C-C in CC(C)CCC(C)C 88.5, O-H in water, O 118.6
Formed: C-O in CC(C)CO 94.4, C-H in isobutane, CC(C)C 101.8
ΔH = 207.1 - 196.2 = 10.9 kcal/mol